## Computed enthalpies of isomers (gas phase, 298.15 K)

### C9H16NOP (±0.9 kJ/mol)

isomer                          ΔH relative to the lowest isomer listed (kJ/mol)
CP(C)[C@@H]1CCC=C[C@@H]1C(N)=O  2.4
CP(C)[C@@H]1CCC=C[C@H]1C(N)=O   0.0

### C5H9OPS (±0.8 kJ/mol)

isomer                 ΔH relative to the lowest isomer listed (kJ/mol)
CC#CC[P@@H][S@](C)=O   5.1
CC#CC[P@@H][S@@](C)=O  0.0

### C11H10N2 (±2 kJ/mol)

isomer                 ΔH relative to the lowest isomer listed (kJ/mol)
c1ccc(Cc2cccnn2)cc1    122.6
Cc1ccc(-c2ccccc2)nn1   99.5
c1ccc(Cc2cncnc2)cc1    41.0
c1cnc2cc3c(cc2c1)NCC3  2.8
Cc1nccc(-c2ccccc2)n1   0.0

### C8H10N2O4S3 (±1.1 kJ/mol)

isomer                                    ΔH relative to the lowest isomer listed (kJ/mol)
COC(=O)[C@@H]1CCS[C@@H]1S(=O)(=O)c1ncsn1  8.4
COC(=O)[C@@H]1CCS[C@H]1S(=O)(=O)c1ncsn1   0.0

### C13H17NO (±1 kJ/mol)

isomer                       ΔH relative to the lowest isomer listed (kJ/mol)
CC(=O)C/C=C\c1cccc(N(C)C)c1  0.8
CC(=O)C/C=C/c1cccc(N(C)C)c1  0.0

### C9H9ClO3 (±1 kJ/mol)

isomer                           ΔH relative to the lowest isomer listed (kJ/mol)
O=C1OC[C@@H](CCl)[C@@H]1c1ccco1  0.0
O=C1OC[C@@H](CCl)[C@H]1c1ccco1   0.0

### C14H24N2OS2 (±1.2 kJ/mol)

isomer                                         ΔH relative to the lowest isomer listed (kJ/mol)
C#CCO[C@@]1(NN)CCS[C@@H]2CCCS[C@@H]2C[C@H]1C   10.9
C#CCO[C@@]1(NN)CCS[C@H]2CCCS[C@@H]2C[C@@H]1C   4.3
C#CCO[C@@]1(NN)CCS[C@@H]2CCCS[C@@H]2C[C@@H]1C  3.8
C#CCO[C@@]1(NN)CCS[C@@H]2CCCS[C@H]2C[C@H]1C    0.0

### C13H27BO6SSi (±1.3 kJ/mol)

isomer                                                 ΔH relative to the lowest isomer listed (kJ/mol)
CO[C@@]1(C=O)S[C@H](CCO)C[C@]1(CCO)[Si](C)(C)CB(O)O    25.6
CO[C@@]1(C=O)S[C@H](CCO)C[C@@]1(CCO)[Si](C)(C)CB(O)O   16.9
CO[C@@]1(C=O)S[C@@H](CCO)C[C@]1(CCO)[Si](C)(C)CB(O)O   16.8
CO[C@@]1(C=O)S[C@@H](CCO)C[C@@]1(CCO)[Si](C)(C)CB(O)O  0.0